## Computed isomers (isolated molecules, 298.15 K)

### C4H6F3N (±0.18 kcal/mol)

| isomer | ΔH relative to the lowest isomer listed (kcal/mol) |
| --- | --- |
| N/C=C\CC(F)(F)F | 0.0 |
| N/C=C/CC(F)(F)F | 0.5 |

### C6H12O2S (±0.19 kcal/mol)

| isomer | ΔH relative to the lowest isomer listed (kcal/mol) |
| --- | --- |
| OC[C@H]1CCC[C@H](S)O1 | 0.0 |
| OC[C@H]1CCC[C@@H](S)O1 | 0.1 |

### C14H19F3N2O2S (±0.9 kcal/mol)

| isomer | ΔH relative to the lowest isomer listed (kcal/mol) |
| --- | --- |
| O=C(O)C1(C[C@H](Cc2nncs2)C(F)(F)F)CCCCCC1 | 0.0 |
| CN1C[C@H](S(=O)(=O)Nc2ccccc2)CC[C@]1(C)C(F)(F)F | 10.1 |
| FC(F)(F)O[C@H]1CCC[C@H]2CCCC[C@@H]2[C@H]1Oc1cnns1 | 30.6 |

### C5H11NO2 (±0.18 kcal/mol)

| isomer | ΔH relative to the lowest isomer listed (kcal/mol) |
| --- | --- |
| N[C@H](O)/C=C\CCO | 0.0 |
| N[C@H](O)/C=C/CCO | 0.2 |